Bonds broken and formed, computed (gas phase, 298.15 K, bond dissociation enthalpies in kcal/mol, from a machine-learned potential, ±0.5 kcal/mol):

C#CC1CC(Br)CO1 + O -> OC1CC(Br)CO1 + C#C: ΔH 4.7 kcal/mol
  broken: C-C in C#CC1CC(Br)CO1 118.1, O-H in O 118.6
  formed: C-O in OC1CC(Br)CO1 98.8, C-H in C#C 133.2